# Isomers (computed, gas phase, 298.15 K)

## C9H8BNO2 (±0.6 kcal/mol)

| isomer | ΔH relative to the lowest isomer listed (kcal/mol) |
| --- | --- |
| N#Cc1ccc(/C=C/B(O)O)cc1 | 25.1 |
| OB(O)c1cccc2ccncc12 | 11.6 |
| OB(O)c1ccc2cnccc2c1 | 9.5 |
| OB(O)c1ccc2cccnc2c1 | 8.6 |
| OB(O)c1cncc2ccccc12 | 8.4 |
| OB(O)c1nccc2ccccc12 | 5.3 |
| OB(O)c1cc2ccccc2cn1 | 3.8 |
| OB(O)c1cccc2cccnc12 | 0.0 |

## C8H14O2 (±0.2 kcal/mol)

| isomer | ΔH relative to the lowest isomer listed (kcal/mol) |
| --- | --- |
| CC(C)[C@H]1CC[C@@H](O)C1=O | 0.3 |
| CC(C)[C@H]1CC[C@H](O)C1=O | 0.0 |

## C9H11BO3 (±0.2 kcal/mol)

| isomer | ΔH relative to the lowest isomer listed (kcal/mol) |
| --- | --- |
| Cc1ccc([C@H]2O[C@H]2B(O)O)cc1 | 1.2 |
| Cc1ccc([C@H]2O[C@@H]2B(O)O)cc1 | 0.0 |

## C11H10N2O2 (±0.2 kcal/mol)

| isomer | ΔH relative to the lowest isomer listed (kcal/mol) |
| --- | --- |
| N#CC/C(O)=C\C(=O)Cc1ccncc1 | 9.5 |
| N#CC/C(O)=C/C(=O)Cc1ccncc1 | 0.0 |